Geometry and vibrations (calculated, isolated molecules, Å, at the energy minimum)

**Fc1ccc(C=C=COC(F)(F)F)cc1, C10H6F4O**

Frequencies (harmonic, cm-1): 27, 30, 42, 85, 94, 158, 230, 264, 276, 356, 407, 412, 424, 429, 459, 526, 549, 595, 603, 628, 643, 720, 774, 782, 792, 829, 850, 854, 863, 905, 961, 980, 1033, 1044, 1114, 1176, 1188, 1218, 1222, 1226, 1270, 1300, 1314, 1324, 1363, 1429, 1476, 1553, 1641, 1656, 2022, 3140, 3184, 3191, 3218, 3219, 3229
Zero-point energy: 367 kJ/mol
Entropy at 298.15 K (vibrations below 60 cm^-1 counted as 60): 476.6 J/(mol K)
Rotational constants (GHz): 1.487, 0.251, 0.238

21
Fc1ccc(C=C=COC(F)(F)F)cc1
F 3.470 -2.808 1.291
C 2.644 -1.796 0.986
C 1.277 -2.003 1.076
C 0.425 -0.956 0.760
C 0.935 0.283 0.359
C 0.054 1.408 0.020
C -1.254 1.404 0.131
C -2.549 1.393 0.275
O -3.488 0.982 -0.672
C -3.035 0.473 -1.838
F -4.090 0.118 -2.547
F -2.333 1.357 -2.542
F -2.267 -0.600 -1.660
C 2.317 0.450 0.273
C 3.185 -0.589 0.588
H 0.901 -2.967 1.384
H -0.645 -1.097 0.816
H 0.536 2.304 -0.357
H -3.060 1.713 1.168
H 2.720 1.404 -0.041
H 4.257 -0.473 0.529

**FC(F)(F)n1nnnc1Br, C2BrF3N4**

Frequencies (harmonic, cm-1): 29, 116, 119, 218, 277, 333, 417, 433, 462, 595, 612, 697, 714, 785, 976, 1056, 1093, 1125, 1254, 1280, 1303, 1340, 1446, 1470
Zero-point energy: 109 kJ/mol
Entropy at 298.15 K (vibrations below 60 cm^-1 counted as 60): 388.0 J/(mol K)
Rotational constants (GHz): 1.400, 0.850, 0.582

10
FC(F)(F)n1nnnc1Br
F 0.345 -2.207 -0.581
C 0.332 -1.271 0.335
F -0.532 -1.593 1.284
F 1.532 -1.171 0.882
N -0.041 -0.019 -0.266
N -0.343 0.086 -1.586
N -0.645 1.315 -1.784
N -0.560 2.050 -0.635
C -0.187 1.207 0.288
Br 0.099 1.603 2.063

**NC(=O)CC(=O)/C=C/CS, C6H9NO2S**

Frequencies (harmonic, cm-1): 28, 45, 52, 86, 144, 167, 204, 258, 327, 332, 368, 417, 515, 524, 549, 575, 644, 712, 724, 799, 851, 879, 926, 972, 997, 1023, 1090, 1111, 1158, 1194, 1255, 1266, 1304, 1323, 1344, 1379, 1476, 1488, 1634, 1682, 1722, 1772, 2704, 3068, 3092, 3128, 3167, 3171, 3176, 3586, 3724
Zero-point energy: 384 kJ/mol
Entropy at 298.15 K (vibrations below 60 cm^-1 counted as 60): 448.9 J/(mol K)
Rotational constants (GHz): 1.966, 0.514, 0.442

19
NC(=O)CC(=O)/C=C/CS
N -2.337 1.416 -1.590
C -2.024 0.253 -0.968
O -2.065 -0.834 -1.509
C -1.616 0.424 0.491
C -0.342 1.243 0.573
O -0.405 2.459 0.640
C 0.960 0.560 0.501
C 1.103 -0.728 0.164
C 2.427 -1.396 0.043
S 2.586 -2.761 1.238
H -2.129 2.294 -1.149
H -2.506 1.389 -2.579
H -1.510 -0.566 0.922
H -2.387 0.979 1.021
H 1.820 1.196 0.672
H 0.236 -1.348 -0.035
H 2.525 -1.879 -0.929
H 3.246 -0.693 0.165
H 2.420 -2.009 2.331